Enthalpies of isomers of C13H10ClN3O2S, computed (isolated molecules, 298.15 K, machine-learned potential, ±4 kJ/mol)

isomer: enthalpy above the lowest of these (kJ/mol)
C#C[C@H](OC)c1csc(C(=O)Nc2ccc(Cl)cn2)n1: 0
C/C=C(\C#N)[C@]1(Cl)c2nsnc2[C@@H]1C#CC(=O)OCC: 215